# Isomers (computed, gas phase, 298.15 K)

## C13H14O (±0.03 eV)

isomer: ΔH relative to the lowest isomer listed (eV)
- CC(C)c1cocc1-c1ccccc1: 0.000
- C=C/C=C(\C)C(=O)c1ccc(C)cc1: 0.303
- COc1ccc(C2C=CCC=C2)cc1: 0.786
- C=C(C)/C=C/C=C\Oc1ccccc1: 1.155
- C=CCCC#Cc1ccc(OC)cc1: 2.094

## C8H16OS (±0.009 eV)

- C[S@@](=O)/C=C/CC(C)(C)C: 0.000
- C[S@@](=O)/C=C\CC(C)(C)C: 0.097